Calculated electron affinities of radicals (gas phase, 298.15 K, ±1.9 kJ/mol)

radical,anion,electron affinity (kJ/mol)
[O]CCCCCCF,[O-]CCCCCCF,196.9
[O]CCCc1cccs1,[O-]CCCc1cccs1,201.6
[S]CCCCc1ccccc1,[S-]CCCCc1ccccc1,211.1
[O]CCCCCBr,[O-]CCCCCBr,212.4
[O]CCCC(F)(F)F,[O-]CCCC(F)(F)F,217.7
[O]CCCc1ccc(C(F)(F)F)cc1,[O-]CCCc1ccc(C(F)(F)F)cc1,226.4
[O]B(O)CCCO,[O-]B(O)CCCO,333.5